Calculated reaction enthalpies from bond strengths (gas phase, 298.15 K, bond dissociation enthalpies in kcal/mol, ±0.5 kcal/mol)

SC1CCCCC1C1CC1 + CCl → CC1CCCCC1S + ClC1CC1; broken C-C in SC1CCCCC1C1CC1 97.5, C-Cl in CCl 83.6; formed C-C in CC1CCCCC1S 88.5, C-Cl in ClC1CC1 91.7; ΔH 181.1 - 180.2 = 0.9 kcal/mol